Vibrations, computed (gas phase, harmonic):

C#C/C=C\S[C@H](C)C=C, C8H10S:

Harmonic vibrations (cm^-1): 27, 70, 77, 99, 172, 232, 273, 285, 309, 313, 344, 460, 512, 610, 637, 656, 672, 705, 742, 796, 882, 934, 938, 978, 985, 1018, 1058, 1108, 1195, 1206, 1253, 1314, 1328, 1374, 1412, 1461, 1501, 1504, 1606, 1686, 2153, 3041, 3064, 3122, 3130, 3141, 3155, 3178, 3196, 3238, 3463
Zero-point energy: 95.2 kcal/mol
Entropy at 298.15 K (vibrations below 60 cm^-1 counted as 60): 429.9 J/(mol K)
Rotational constants (GHz): 2.813, 0.730, 0.603

Nc1ccc(C(Cl)Cl)cc1, C7H7Cl2N:

Harmonic vibrations (cm^-1): 28, 77, 156, 192, 230, 300, 345, 382, 396, 416, 524, 536, 600, 641, 719, 738, 771, 810, 826, 848, 868, 952, 974, 1032, 1091, 1146, 1198, 1223, 1236, 1279, 1314, 1356, 1361, 1475, 1560, 1636, 1657, 1675, 3147, 3173, 3177, 3189, 3195, 3574, 3678
Zero-point energy: 79.6 kcal/mol
Entropy at 298.15 K (vibrations below 60 cm^-1 counted as 60): 406.0 J/(mol K)
Rotational constants (GHz): 2.052, 0.511, 0.487

CC(C)(CCCO)[C@]1(Oc2ccc(N)c(S(C)(=O)=O)c2)CCNC1, C17H28N2O4S:

Harmonic vibrations (cm^-1): 11, 24, 33, 38, 52, 66, 74, 85, 102, 122, 133, 163, 180, 196, 212, 224, 231, 243, 250, 264, 272, 290, 303, 313, 319, 343, 357, 373, 375, 385, 418, 427, 442, 449, 462, 495, 506, 516, 523, 527, 566, 613, 629, 648, 675, 706, 734, 759, 766, 773, 800, 833, 838, 851, 857, 868, 885, 940, 942, 953, 955, 970, 974, 982, 982, 983, 1006, 1025, 1032, 1053, 1068, 1069, 1075, 1094, 1098, 1116, 1130, 1144, 1154, 1170, 1173, 1207, 1227, 1244, 1256, 1262, 1264, 1283, 1290, 1301, 1322, 1324, 1337, 1338, 1341, 1351, 1354, 1363, 1375, 1380, 1402, 1406, 1424, 1429, 1446, 1460, 1466, 1469, 1484, 1491, 1492, 1494, 1503, 1506, 1513, 1519, 1524, 1526, 1531, 1612, 1650, 1672, 3011, 3017, 3033, 3041, 3042, 3046, 3054, 3071, 3072, 3084, 3095, 3102, 3111, 3111, 3121, 3121, 3133, 3143, 3147, 3161, 3170, 3176, 3208, 3212, 3499, 3530, 3657, 3844
Zero-point energy: 279.5 kcal/mol
Entropy at 298.15 K (vibrations below 60 cm^-1 counted as 60): 702.9 J/(mol K)
Rotational constants (GHz): 0.317, 0.129, 0.106

COOCC(=O)CO, C4H8O4:

Harmonic vibrations (cm^-1): 38, 69, 85, 138, 186, 239, 315, 381, 387, 442, 473, 566, 637, 798, 830, 870, 1048, 1060, 1106, 1122, 1185, 1202, 1219, 1258, 1286, 1324, 1370, 1445, 1457, 1462, 1479, 1489, 1518, 1776, 3024, 3034, 3049, 3067, 3108, 3117, 3146, 3732
Zero-point energy: 79.4 kcal/mol
Entropy at 298.15 K (vibrations below 60 cm^-1 counted as 60): 398.5 J/(mol K)
Rotational constants (GHz): 3.974, 1.116, 0.991

CCc1ccc2c(c1)OCN2B(O)O, C9H12BNO3:

Harmonic vibrations (cm^-1): 32, 44, 85, 99, 128, 200, 218, 227, 288, 301, 327, 391, 412, 441, 474, 486, 524, 526, 598, 620, 651, 662, 749, 763, 767, 794, 826, 883, 908, 938, 958, 991, 1008, 1033, 1036, 1078, 1092, 1131, 1142, 1152, 1155, 1220, 1261, 1270, 1286, 1314, 1358, 1394, 1412, 1418, 1440, 1462, 1493, 1501, 1504, 1514, 1544, 1550, 1646, 1673, 3014, 3036, 3042, 3084, 3117, 3118, 3154, 3175, 3190, 3194, 3870, 3886
Zero-point energy: 131.9 kcal/mol
Entropy at 298.15 K (vibrations below 60 cm^-1 counted as 60): 470.0 J/(mol K)
Rotational constants (GHz): 1.709, 0.382, 0.324